Proton affinities of CC(C=O)CCC#N (calculated, isolated molecules, 298.15 K, from a machine-learned potential, ±0.02 eV):

| ion formed | atom | proton affinity (eV) |
| --- | --- | --- |
| CC(C=O)CCC#[NH+] | N | 8.321 |
| CC(C=[OH+])CCC#N | O | 8.296 |